Distorted molecules: computed positions (Å) and forces (eV/Å, ±0.009); atoms in the order of the SMILES, hydrogens last

C#CCc1cc([C@H]2CO2)on1:

Energy above the relaxed shape: 0.64 eV

| atom | x (Å) | y (Å) | z (Å) | Fx (eV/Å) | Fy (eV/Å) | Fz (eV/Å) |
| --- | --- | --- | --- | --- | --- | --- |
| C1 | 1.89 | 3.21 | -0.52 | 2.62 | 4.23 | 3.63 |
| C2 | 1.33 | 2.46 | -1.24 | -1.76 | -2.40 | -1.95 |
| C3 | 0.63 | 1.48 | -2.07 | 0.53 | 0.29 | -0.57 |
| C4 | 0.20 | 0.27 | -1.30 | 1.36 | -1.45 | -2.34 |
| C5 | -0.42 | 0.16 | -0.09 | -1.83 | 0.71 | 2.89 |
| C6 | -0.61 | -1.18 | 0.12 | 1.43 | 1.20 | -1.93 |
| C7 | -1.21 | -1.96 | 1.17 | 0.96 | -0.58 | 1.44 |
| C8 | -0.65 | -1.86 | 2.58 | -1.18 | 2.37 | -3.86 |
| O9 | -1.88 | -1.19 | 2.10 | 0.00 | -0.39 | 1.38 |
| O10 | -0.05 | -1.84 | -0.92 | -0.81 | -0.53 | 0.79 |
| N11 | 0.44 | -0.95 | -1.82 | 0.18 | 1.72 | 0.03 |
| H12 | 2.36 | 4.01 | 0.15 | -0.99 | -1.89 | -1.53 |
| H13 | -0.22 | 1.97 | -2.54 | -0.38 | 0.09 | 0.14 |
| H14 | 1.27 | 1.22 | -2.92 | -0.20 | -0.34 | 0.52 |
| H15 | -0.76 | 0.99 | 0.58 | 0.42 | -1.06 | -0.81 |
| H16 | -1.63 | -2.91 | 0.86 | -0.32 | -0.17 | 0.02 |
| H17 | 0.15 | -1.18 | 2.72 | 0.56 | 0.42 | 0.18 |
| H18 | -0.75 | -2.66 | 3.19 | -0.62 | -2.24 | 1.96 |

C#CC[C@H]1CCC=C1F:

Energy above the relaxed shape: 1.60 eV

| atom | x (Å) | y (Å) | z (Å) | Fx (eV/Å) | Fy (eV/Å) | Fz (eV/Å) |
| --- | --- | --- | --- | --- | --- | --- |
| C1 | -3.46 | 0.76 | 0.19 | 5.24 | -0.85 | 1.78 |
| C2 | -2.29 | 0.51 | 0.67 | -9.13 | 1.66 | -3.86 |
| C3 | -1.15 | -0.03 | 1.19 | 4.04 | 1.31 | 2.19 |
| C4 | -0.10 | -0.53 | 0.08 | -2.01 | -0.57 | 2.86 |
| C5 | 0.33 | 0.49 | -0.97 | -3.61 | 1.14 | -0.18 |
| C6 | 1.73 | 0.22 | -1.26 | 0.03 | -5.17 | 0.28 |
| C7 | 2.19 | -0.58 | -0.02 | 0.24 | 0.23 | -0.23 |
| C8 | 1.19 | -0.94 | 0.80 | -0.89 | 0.33 | -3.00 |
| F9 | 1.18 | -1.78 | 1.83 | 0.12 | 0.36 | 0.02 |
| H10 | -4.34 | 1.12 | -0.34 | 0.52 | -0.17 | 0.44 |
| H11 | -0.67 | 0.90 | 1.71 | -0.21 | -1.57 | -0.59 |
| H12 | -1.37 | -0.70 | 2.08 | 0.46 | 0.15 | -1.35 |
| H13 | -0.66 | -1.37 | -0.37 | 0.79 | 0.07 | 0.03 |
| H14 | 0.10 | 1.54 | -0.67 | 0.53 | -0.59 | 0.42 |
| H15 | -0.37 | 0.41 | -1.84 | 0.78 | -0.19 | 0.44 |
| H16 | 2.35 | 0.98 | -1.41 | 2.17 | 3.32 | -0.68 |
| H17 | 1.81 | -0.46 | -2.19 | 0.05 | 0.72 | 1.19 |
| H18 | 3.20 | -0.85 | 0.10 | 0.88 | -0.19 | 0.24 |